Conformers (computed, gas phase, atoms numbered as in the SMILES, hydrogens last, ±0.1 kcal/mol)

**CC(=O)Nc1nc2ccc(C(C)=O)cc2[nH]1**

conformer: shape, ΔE (kcal/mol)
1: C1-C2-N4-C5 179°; C2-N4-C5-N6 180°; C9-C10-C11-C12 0°; hydrogen bond N16-H···O3 2.03 Å, 0.00
2: C1-C2-N4-C5 180°; C2-N4-C5-N6 -180°; C9-C10-C11-C12 180°; hydrogen bond N16-H···O3 2.03 Å, 0.46
3: C1-C2-N4-C5 -1°; C2-N4-C5-N6 0°; C9-C10-C11-C12 0°, 7.20

**CO/C=C/n1cc(C#N)nn1**

1: C1-O2-C3-C4 0°; C3-C4-N5-C6 -180°, 0.00
2: C1-O2-C3-C4 0°; C3-C4-N5-C6 0°, 0.17
3: C1-O2-C3-C4 -179°; C3-C4-N5-C6 179°, 1.21
4: C1-O2-C3-C4 -169°; C3-C4-N5-C6 2°, 2.39

**CO/C=C\n1cc(C#N)nn1**

1: C1-O2-C3-C4 -176°; C3-C4-N5-C6 -1°, 0.00
2: C1-O2-C3-C4 179°; C3-C4-N5-C6 -171°, 4.79

**CC(=N)C(C)(C)C**

1: C1-C2-C4-C5 -74°, 0.00
2: C1-C2-C4-C5 1°, 1.89

**NC(=O)[SiH2]Cc1ccc(C(F)(F)F)cc1**

1: H16-N1-C2-O3 -3°; N1-C2-Si4-C5 -134°; C2-Si4-C5-C6 64°; Si4-C5-C6-C7 92°; C8-C9-C10-F11 31°, 0.00
2: H16-N1-C2-O3 175°; N1-C2-Si4-C5 134°; C2-Si4-C5-C6 -64°; Si4-C5-C6-C7 86°; C8-C9-C10-F11 -32°, 0.01
3: H16-N1-C2-O3 2°; N1-C2-Si4-C5 133°; C2-Si4-C5-C6 -63°; Si4-C5-C6-C7 -91°; C8-C9-C10-F11 161°, 0.02
4: H16-N1-C2-O3 -3°; N1-C2-Si4-C5 -134°; C2-Si4-C5-C6 62°; Si4-C5-C6-C7 90°; C8-C9-C10-F11 128°, 0.03
5: H16-N1-C2-O3 -175°; N1-C2-Si4-C5 -130°; C2-Si4-C5-C6 60°; Si4-C5-C6-C7 89°; C8-C9-C10-F11 -158°, 0.03

**C[Si](C)(C)c1cnc(Oc2ncccn2)c([N+](=O)[O-])c1S(N)(=O)=O**

1: C1-Si2-C5-C6 -12°; N7-C8-O9-C10 -85°; C8-O9-C10-N11 178°; C8-C16-N17-O18 -60°; C16-C20-S21-N22 85°; hydrogen bond N22-H···O19 2.27 Å, 0.00
2: C1-Si2-C5-C6 9°; N7-C8-O9-C10 78°; C8-O9-C10-N11 -174°; C8-C16-N17-O18 -116°; C16-C20-S21-N22 -83°; hydrogen bond N22-H···O18 2.26 Å, 0.03
3: C1-Si2-C5-C6 104°; N7-C8-O9-C10 37°; C8-O9-C10-N11 45°; C8-C16-N17-O18 114°; C16-C20-S21-N22 85°; hydrogen bond N22-H···O18 2.28 Å, 0.95
4: C1-Si2-C5-C6 18°; N7-C8-O9-C10 81°; C8-O9-C10-N11 6°; C8-C16-N17-O18 -118°; C16-C20-S21-N22 28°, 0.98
5: C1-Si2-C5-C6 -105°; N7-C8-O9-C10 -84°; C8-O9-C10-N11 171°; C8-C16-N17-O18 65°; C16-C20-S21-N22 -85°; hydrogen bond N22-H···O19 2.28 Å, 1.11